**Conformers of COC(=O)[C@H]1CNCC[C@@H]1/N=C\c1ncccn1, computed (isolated molecules, atoms numbered as in the SMILES, hydrogens last, ±0.1 kcal/mol)**

conformer	shape	relative energy (kcal/mol)
1	C1-O2-C3-O4 -1°; O2-C3-C5-C6 89°; C9-C10-N11-C12 100°; N11-C12-C13-N14 -27°; C3 on C5 equatorial; N11 on C10 equatorial	0.00
2	C1-O2-C3-O4 2°; O2-C3-C5-C6 -87°; C9-C10-N11-C12 122°; N11-C12-C13-N14 -42°; C3 on C5 equatorial; N11 on C10 equatorial	0.70
3	C1-O2-C3-O4 -3°; O2-C3-C5-C6 159°; C9-C10-N11-C12 135°; N11-C12-C13-N14 -158°; C3 on C5 equatorial; N11 on C10 equatorial	1.63
4	C1-O2-C3-O4 -2°; O2-C3-C5-C6 -130°; C9-C10-N11-C12 147°; N11-C12-C13-N14 24°; C3 on C5 axial; N11 on C10 axial	2.26